**Conformers (calculated, isolated molecules, atoms numbered as in the SMILES, hydrogens last, ±0.1 kcal/mol)**

**C#CCC(=O)/N=C/COC**

{"conformer": "1", "shape": "C2-C3-C4-O5 130°; C3-C4-N6-C7 119°; N6-C7-C8-O9 135°; C7-C8-O9-C10 -71°", "delta_e_kcal_per_mol": 0.00}
{"conformer": "2", "shape": "C2-C3-C4-O5 125°; C3-C4-N6-C7 116°; N6-C7-C8-O9 153°; C7-C8-O9-C10 179°", "delta_e_kcal_per_mol": 0.39}
{"conformer": "3", "shape": "C2-C3-C4-O5 9°; C3-C4-N6-C7 136°; N6-C7-C8-O9 149°; C7-C8-O9-C10 179°", "delta_e_kcal_per_mol": 0.90}
{"conformer": "4", "shape": "C2-C3-C4-O5 10°; C3-C4-N6-C7 138°; N6-C7-C8-O9 0°; C7-C8-O9-C10 -75°", "delta_e_kcal_per_mol": 1.50}
{"conformer": "5", "shape": "C2-C3-C4-O5 -107°; C3-C4-N6-C7 133°; N6-C7-C8-O9 146°; C7-C8-O9-C10 177°", "delta_e_kcal_per_mol": 1.69}

19
C#CCC(=O)/N=C/COC conformer 1, 0.00 kcal/mol
C 0.642 1.854 -1.931
C 0.974 2.052 -0.790
C 1.394 2.266 0.592
C 1.429 0.974 1.392
O 2.379 0.640 2.054
N 0.215 0.266 1.370
C 0.215 -0.908 0.888
C -1.018 -1.762 0.900
O -1.216 -2.401 -0.338
C -1.618 -1.489 -1.343
H 0.354 1.699 -2.941
H 0.695 2.942 1.086
H 2.388 2.706 0.632
H 1.110 -1.353 0.446
H -1.878 -1.150 1.185
H -0.885 -2.555 1.637
H -2.556 -0.998 -1.068
H -1.763 -2.064 -2.252
H -0.861 -0.719 -1.518

19
C#CCC(=O)/N=C/COC conformer 2, 0.39 kcal/mol
C -1.686 -0.684 -2.750
C -1.366 0.466 -2.594
C -0.933 1.844 -2.381
C 0.259 1.916 -1.441
O 1.294 2.459 -1.736
N 0.005 1.382 -0.168
C 0.660 0.361 0.202
C 0.506 -0.196 1.579
O 0.813 -1.566 1.526
C 0.706 -2.169 2.796
H -1.973 -1.696 -2.890
H -1.747 2.419 -1.936
H -0.645 2.312 -3.319
H 1.376 -0.147 -0.447
H 1.198 0.329 2.251
H -0.512 -0.020 1.937
H -0.315 -2.095 3.182
H 0.970 -3.215 2.678
H 1.388 -1.702 3.512

19
C#CCC(=O)/N=C/COC conformer 3, 0.90 kcal/mol
C 3.064 -3.789 1.699
C 2.085 -3.235 1.271
C 0.896 -2.570 0.760
C 1.193 -1.370 -0.116
O 2.285 -1.055 -0.509
N 0.002 -0.695 -0.490
C 0.036 0.574 -0.417
C -1.114 1.403 -0.880
O -1.163 2.563 -0.089
C -2.215 3.414 -0.489
H 3.933 -4.271 2.071
H 0.250 -2.241 1.576
H 0.293 -3.257 0.162
H 0.908 1.112 -0.038
H -2.040 0.824 -0.814
H -0.952 1.663 -1.936
H -2.092 3.725 -1.530
H -2.186 4.287 0.154
H -3.183 2.918 -0.382

19
C#CCC(=O)/N=C/COC conformer 4, 1.50 kcal/mol
C 0.531 1.738 -4.455
C 0.103 1.469 -3.363
C -0.422 1.140 -2.047
C 0.569 0.416 -1.157
O 1.740 0.279 -1.397
N -0.039 -0.015 0.051
C 0.276 -1.183 0.439
C -0.231 -1.787 1.713
O -1.084 -0.982 2.464
C -0.403 0.048 3.157
H 0.919 1.975 -5.414
H -1.321 0.527 -2.123
H -0.724 2.042 -1.511
H 0.946 -1.815 -0.153
H -0.780 -2.695 1.458
H 0.646 -2.102 2.298
H -1.148 0.572 3.747
H 0.354 -0.374 3.825
H 0.069 0.747 2.467

**C#CCC(=O)/N=C/[S@@](C)=O**

{"conformer": "1", "shape": "C2-C3-C4-O5 134°; C3-C4-N6-C7 119°; N6-C7-S8-C9 74°", "delta_e_kcal_per_mol": 0.00}
{"conformer": "2", "shape": "C2-C3-C4-O5 -123°; C3-C4-N6-C7 -101°; N6-C7-S8-C9 67°", "delta_e_kcal_per_mol": 0.02}
{"conformer": "3", "shape": "C2-C3-C4-O5 -8°; C3-C4-N6-C7 -134°; N6-C7-S8-C9 59°", "delta_e_kcal_per_mol": 1.04}

17
C#CCC(=O)/N=C/[S@@](C)=O conformer 1, 0.00 kcal/mol
C 1.276 -0.217 -2.229
C 1.374 -1.006 -1.323
C 1.460 -1.965 -0.227
C 0.266 -1.892 0.708
O -0.325 -2.859 1.108
N -0.020 -0.579 1.148
C -1.146 -0.083 0.870
S -1.580 1.569 1.455
C -0.510 2.400 0.267
O -2.978 1.792 1.033
H 1.204 0.468 -3.036
H 2.352 -1.763 0.369
H 1.522 -2.985 -0.601
H -1.948 -0.572 0.309
H -0.837 2.140 -0.738
H -0.627 3.466 0.442
H 0.516 2.085 0.444

17
C#CCC(=O)/N=C/[S@@](C)=O conformer 2, 0.02 kcal/mol
C 2.327 -1.630 1.660
C 1.181 -1.943 1.460
C -0.222 -2.266 1.217
C -1.028 -1.013 0.911
O -1.990 -0.669 1.542
N -0.601 -0.335 -0.249
C 0.120 0.694 -0.149
S 0.684 1.569 -1.628
C -0.966 2.113 -2.102
O 1.431 2.745 -1.136
H 3.340 -1.371 1.843
H -0.304 -2.942 0.365
H -0.671 -2.738 2.087
H 0.502 1.135 0.775
H -1.372 2.734 -1.307
H -0.850 2.687 -3.017
H -1.580 1.231 -2.272

17
C#CCC(=O)/N=C/[S@@](C)=O conformer 3, 1.04 kcal/mol
C 3.061 -0.141 3.392
C 2.020 -0.198 2.791
C 0.756 -0.275 2.076
C 0.844 0.179 0.634
O 1.792 0.705 0.122
N -0.392 -0.024 -0.053
C -0.317 -0.554 -1.197
S -1.800 -0.868 -2.178
C -2.316 0.855 -2.226
O -1.324 -1.249 -3.523
H 3.981 -0.087 3.919
H 0.360 -1.293 2.087
H -0.004 0.345 2.557
H 0.599 -0.909 -1.679
H -2.450 1.201 -1.204
H -3.256 0.880 -2.771
H -1.555 1.431 -2.747

**C#CCC(=O)/N=C\[N+](=O)[O-]**

{"conformer": "1", "shape": "C2-C3-C4-O5 164°; C3-C4-N6-C7 91°; N6-C7-N8-O9 -4°", "delta_e_kcal_per_mol": 0.00}
{"conformer": "2", "shape": "C2-C3-C4-O5 10°; C3-C4-N6-C7 101°; N6-C7-N8-O9 166°", "delta_e_kcal_per_mol": 1.92}

14
C#CCC(=O)/N=C\[N+](=O)[O-] conformer 1, 0.00 kcal/mol
C -1.183 0.065 2.103
C -1.156 0.598 1.024
C -1.115 1.232 -0.287
C 0.132 0.955 -1.113
O 0.195 1.165 -2.291
N 1.289 0.624 -0.365
C 1.641 -0.526 -0.052
N 0.860 -1.751 -0.416
O -0.207 -1.596 -0.981
O 1.376 -2.809 -0.099
H -1.223 -0.403 3.056
H -1.184 2.316 -0.184
H -1.954 0.912 -0.902
H 2.529 -0.784 0.508

14
C#CCC(=O)/N=C\[N+](=O)[O-] conformer 2, 1.92 kcal/mol
C -2.929 -0.859 -1.570
C -1.833 -0.973 -1.087
C -0.506 -1.099 -0.505
C -0.342 -0.276 0.756
O -1.207 0.283 1.363
N 0.975 -0.374 1.300
C 1.869 0.480 1.166
N 1.715 1.716 0.332
O 2.565 2.571 0.510
O 0.781 1.761 -0.448
H -3.897 -0.753 -1.992
H 0.259 -0.788 -1.217
H -0.294 -2.138 -0.243
H 2.844 0.449 1.634